Calculated bond lengths and angles (isolated molecules, atoms numbered as in the SMILES, hydrogens last)

C#CC[P@H]OC(F)(F)F

bond: length (Å)
C1#C2: 1.205
C2-C3: 1.455
C3-P4: 1.847
P4-O5: 1.692
O5-C6: 1.341
C6-F7: 1.321
C6-F8: 1.332
C6-F9: 1.339

angle: value (degrees)
C1-C2-C3: 175.5
C2-C3-P4: 107.0
C3-P4-O5: 98.3
P4-O5-C6: 118.4
O5-C6-F7: 108.8
O5-C6-F8: 112.6
O5-C6-F9: 111.9
F7-C6-F8: 108.3
F7-C6-F9: 108.1
F8-C6-F9: 107.0

C/N=C(/CCl)[Si](C)(C)C

bond: length (Å)
C1-N2: 1.450
N2=C3: 1.279
C3-C4: 1.509
C4-Cl5: 1.797
C3-Si6: 1.921
Si6-C7: 1.872
Si6-C8: 1.865
Si6-C9: 1.867

angle: value (degrees)
C1-N2-C3: 120.0
N2-C3-C4: 113.8
N2-C3-Si6: 128.8
C4-C3-Si6: 117.4
C3-C4-Cl5: 109.2
C3-Si6-C7: 110.3
C3-Si6-C8: 109.9
C3-Si6-C9: 107.7
C7-Si6-C8: 111.5
C7-Si6-C9: 107.3
C8-Si6-C9: 110.0

C/N=C(\CCl)[Si](C)(C)C

bond: length (Å)
C1-N2: 1.460
N2=C3: 1.281
C3-C4: 1.512
C4-Cl5: 1.795
C3-Si6: 1.899
Si6-C7: 1.869
Si6-C8: 1.863
Si6-C9: 1.861

angle: value (degrees)
C1-N2-C3: 120.3
N2-C3-C4: 124.2
N2-C3-Si6: 115.0
C4-C3-Si6: 120.7
C3-C4-Cl5: 109.0
C3-Si6-C7: 108.7
C3-Si6-C8: 108.0
C3-Si6-C9: 107.8
C7-Si6-C8: 110.4
C7-Si6-C9: 110.9
C8-Si6-C9: 110.9

C=C(CO/C=C\c1ccccc1)C(N)=O

bond: length (Å)
C1=C2: 1.334
C2-C3: 1.502
C3-O4: 1.433
O4-C5: 1.364
C5=C6: 1.338
C6-C7: 1.465
C7:C8: 1.400
C8:C9: 1.388
C9:C10: 1.391
C10:C11: 1.390
C11:C12: 1.390
C2-C13: 1.507
C13-N14: 1.360
C13=O15: 1.217
C12:C7: 1.401

angle: value (degrees)
C1-C2-C3: 121.3
C1-C2-C13: 117.9
C3-C2-C13: 120.8
C2-C3-O4: 113.2
C3-O4-C5: 114.1
O4-C5-C6: 123.1
C5-C6-C7: 127.9
C6-C7-C8: 118.3
C6-C7-C12: 123.5
C8-C7-C12: 118.2
C7-C8-C9: 121.1
C8-C9-C10: 120.1
C9-C10-C11: 119.4
C10-C11-C12: 120.6

CC(C)(/N=C/c1cn[nH]c1)[C@H](O)c1nnns1

bond: length (Å)
C1-C2: 1.524
C2-C3: 1.524
C2-N4: 1.469
N4=C5: 1.274
C5-C6: 1.450
C6:C7: 1.414
C7:N8: 1.325
N8:N9: 1.347
N9:C10: 1.344
C2-C11: 1.541
C11-O12: 1.404
C11-C13: 1.502
C13:N14: 1.307
N14:N15: 1.364
N15:N16: 1.274
N16:S17: 1.681
C10:C6: 1.384
S17:C13: 1.696

angle: value (degrees)
C1-C2-C3: 110.9
C1-C2-N4: 111.4
C1-C2-C11: 110.7
C3-C2-N4: 111.6
C3-C2-C11: 108.2
N4-C2-C11: 103.7
C2-N4-C5: 118.8
N4-C5-C6: 122.0
C5-C6-C7: 127.4
C5-C6-C10: 128.3
C7-C6-C10: 104.3
C6-C7-N8: 111.9
C7-N8-N9: 104.0
N8-N9-C10: 113.7

CC(C)(/N=C\c1cn[nH]c1)[C@H](O)c1nnns1

bond: length (Å)
C1-C2: 1.526
C2-C3: 1.528
C2-N4: 1.462
N4=C5: 1.276
C5-C6: 1.463
C6:C7: 1.419
C7:N8: 1.322
N8:N9: 1.346
N9:C10: 1.344
C2-C11: 1.554
C11-O12: 1.406
C11-C13: 1.503
C13:N14: 1.310
N14:N15: 1.359
N15:N16: 1.277
N16:S17: 1.680
C10:C6: 1.388
S17:C13: 1.697

angle: value (degrees)
C1-C2-C3: 112.6
C1-C2-N4: 113.7
C1-C2-C11: 109.0
C3-C2-N4: 110.8
C3-C2-C11: 106.9
N4-C2-C11: 103.0
C2-N4-C5: 126.6
N4-C5-C6: 135.5
C5-C6-C7: 120.5
C5-C6-C10: 136.0
C7-C6-C10: 103.4
C6-C7-N8: 112.6
C7-N8-N9: 103.8
N8-N9-C10: 113.8